**Conformers (computed, gas phase, atoms numbered as in the SMILES, hydrogens last, ±0.4 kJ/mol)**

C#CC/C=C(\C1CC1)[S@](C)=O

conformer,shape,relative energy (kJ/mol)
1,C2-C3-C4-C5 -110°; C4-C5-C6-C7 52°; C4-C5-S9-C10 119°,0.0
2,C2-C3-C4-C5 -113°; C4-C5-C6-C7 123°; C4-C5-S9-C10 118°,0.0
3,C2-C3-C4-C5 120°; C4-C5-C6-C7 131°; C4-C5-S9-C10 115°,1.7
4,C2-C3-C4-C5 114°; C4-C5-C6-C7 62°; C4-C5-S9-C10 114°,1.8
5,C2-C3-C4-C5 -122°; C4-C5-C6-C7 -131°; C4-C5-S9-C10 -127°,7.8

CC#C/C=C\[C@H](O)CC(C)=O

conformer,shape,relative energy (kJ/mol)
1,C4-C5-C6-O7 -160°; C5-C6-O7-H18 175°; C5-C6-C8-C9 -179°; C6-C8-C9-C10 173°; hydrogen bond O7-H···O11 2.09 Å,0.0
2,C4-C5-C6-O7 -160°; C5-C6-O7-H18 177°; C5-C6-C8-C9 -179°; C6-C8-C9-C10 169°; hydrogen bond O7-H···O11 2.07 Å,0.0
3,C4-C5-C6-O7 -160°; C5-C6-O7-H18 176°; C5-C6-C8-C9 -179°; C6-C8-C9-C10 173°; hydrogen bond O7-H···O11 2.09 Å,0.1
4,C4-C5-C6-O7 -157°; C5-C6-O7-H18 -68°; C5-C6-C8-C9 63°; C6-C8-C9-C10 -164°; hydrogen bond O7-H···O11 2.06 Å,3.3
5,C4-C5-C6-O7 -157°; C5-C6-O7-H18 -67°; C5-C6-C8-C9 63°; C6-C8-C9-C10 -165°; hydrogen bond O7-H···O11 2.06 Å,3.3

O[C@H](Br)[C@H](O)CC(F)(F)F

conformer,shape,relative energy (kJ/mol)
1,H11-O1-C2-Br3 77°; O1-C2-C4-O5 54°; C2-C4-O5-H14 71°; C2-C4-C6-C7 -164°; C4-C6-C7-F8 177°; hydrogen bond O1-H···O5 2.26 Å,0.0
2,H11-O1-C2-Br3 75°; O1-C2-C4-O5 51°; C2-C4-O5-H14 -177°; C2-C4-C6-C7 -168°; C4-C6-C7-F8 64°; hydrogen bond O1-H···O5 2.16 Å,5.7
3,H11-O1-C2-Br3 -68°; O1-C2-C4-O5 -175°; C2-C4-O5-H14 -64°; C2-C4-C6-C7 -163°; C4-C6-C7-F8 -65°,6.8
4,H11-O1-C2-Br3 -69°; O1-C2-C4-O5 61°; C2-C4-O5-H14 53°; C2-C4-C6-C7 -67°; C4-C6-C7-F8 68°,8.3
5,H11-O1-C2-Br3 -67°; O1-C2-C4-O5 -56°; C2-C4-O5-H14 56°; C2-C4-C6-C7 -164°; C4-C6-C7-F8 -63°,8.7